**Reaction energies (computed, gas phase, 298.15 K, ±3 kJ/mol)**

reaction: heat of reaction (kJ/mol) | ΔG (kJ/mol)
- OOCc1ccncc1 -> O=Cc1ccncc1 + water, O: -249.9 | -294.5
- OOCc1ccncc1 + chlorine, ClCl -> OOC(Cl)c1ccncc1 + hydrogen chloride, Cl: -131.2 | -127.7
- OOCc1ccncc1 + nitric acid, O[N+](=O)[O-] -> O=[N+]([O-])c1cnccc1COO + water, O: -115.2 | -106.8
- OOCc1ccncc1 + chlorine, ClCl -> OOCc1ccncc1Cl + hydrogen chloride, Cl: -121.6 | -118.8
- OOCc1ccncc1 + dimethyl sulfide, CSC -> OCc1ccncc1 + dimethyl sulfoxide, CS(C)=O: -188.8 | -187.7
- OOCc1ccncc1 + hydrogen, [H][H] -> OCc1ccncc1 + water, O: -316.4 | -326.2
- OOCc1ccncc1 + chlorine, ClCl -> OOCc1ccnc(Cl)c1 + hydrogen chloride, Cl: -128.2 | -125.8
- OOCc1ccncc1 + nitric acid, O[N+](=O)[O-] -> O=[N+]([O-])c1cc(COO)ccn1 + water, O: -120.6 | -114.4